# Conformers (computed, gas phase, atoms numbered as in the SMILES, hydrogens last, ±0.4 kJ/mol)

## COC(=O)c1nc(C(=O)C[C@H]2CC[C@H]3N[C@@H](C#N)CC[C@H]3C2)no1

conformer	shape	energy above the lowest (kJ/mol)
1	C1-O2-C3-O4 0°; O2-C3-C5-N6 2°; N6-C7-C8-O9 3°; C7-C8-C10-C11 -167°; C8-C10-C11-C12 64°	0.00
2	C1-O2-C3-O4 0°; O2-C3-C5-N6 2°; N6-C7-C8-O9 -3°; C7-C8-C10-C11 -78°; C8-C10-C11-C12 178°	1.77
3	C1-O2-C3-O4 0°; O2-C3-C5-N6 -179°; N6-C7-C8-O9 4°; C7-C8-C10-C11 81°; C8-C10-C11-C12 69°	2.71
4	C1-O2-C3-O4 0°; O2-C3-C5-N6 178°; N6-C7-C8-O9 0°; C7-C8-C10-C11 -178°; C8-C10-C11-C12 74°	2.81
5	C1-O2-C3-O4 0°; O2-C3-C5-N6 1°; N6-C7-C8-O9 -3°; C7-C8-C10-C11 -79°; C8-C10-C11-C12 172°	2.97

## COC(=O)c1nc(C(=O)C[C@H]2CC[C@@H]3N[C@H](C#N)CC[C@@H]3C2)no1

conformer	shape	energy above the lowest (kJ/mol)
1	C1-O2-C3-O4 0°; O2-C3-C5-N6 2°; N6-C7-C8-O9 180°; C7-C8-C10-C11 172°; C8-C10-C11-C12 168°; C10 on C11 equatorial; N15 on C14 equatorial; C20 on C21 axial; C13 on C14 axial; C17 on C16 axial; C22 on C21 equatorial	0.00
2	C1-O2-C3-O4 0°; O2-C3-C5-N6 -177°; N6-C7-C8-O9 178°; C7-C8-C10-C11 171°; C8-C10-C11-C12 168°; C10 on C11 equatorial; N15 on C14 equatorial; C20 on C21 axial; C13 on C14 axial; C17 on C16 axial; C22 on C21 equatorial	0.33
3	C1-O2-C3-O4 0°; O2-C3-C5-N6 179°; N6-C7-C8-O9 180°; C7-C8-C10-C11 -173°; C8-C10-C11-C12 71°; C10 on C11 equatorial; N15 on C14 equatorial; C20 on C21 axial; C13 on C14 axial; C17 on C16 axial; C22 on C21 equatorial	9.63
4	C1-O2-C3-O4 0°; O2-C3-C5-N6 5°; N6-C7-C8-O9 -3°; C7-C8-C10-C11 -80°; C8-C10-C11-C12 169°	16.46

## COC(=O)c1nc(C(=O)c2[nH]ncc2OC)c(N(C)C)cc1SC

conformer	shape	energy above the lowest (kJ/mol)
1	C1-O2-C3-O4 -1°; O2-C3-C5-N6 -55°; N6-C7-C8-O9 -83°; C7-C8-C10-N11 -178°; C13-C14-O15-C16 4°	0.00
2	C1-O2-C3-O4 -1°; O2-C3-C5-N6 -66°; N6-C7-C8-O9 98°; C7-C8-C10-N11 176°; C13-C14-O15-C16 -5°	0.07
3	C1-O2-C3-O4 -1°; O2-C3-C5-N6 -65°; N6-C7-C8-O9 85°; C7-C8-C10-N11 178°; C13-C14-O15-C16 -4°	0.31
4	C1-O2-C3-O4 2°; O2-C3-C5-N6 -112°; N6-C7-C8-O9 82°; C7-C8-C10-N11 178°; C13-C14-O15-C16 -6°	4.05